## Tautomeric equilibria, calculated (gas phase, 298.15 K, from a machine-learned potential, ±0.4 kcal/mol)

tautomer A: tautomer B, ΔH (A to B) (kcal/mol), ΔG (A to B) (kcal/mol)
- CC(C)c1nc(C2CC2)co1: CC(C)=C1NC(C2CC2)=CO1, 25.5, 24.6
- CC(C)c1nc(F)co1: CC(C)=C1NC(F)=CO1, 27.4, 26.7
- CC(C)c1nc(N(C)C)co1: CC(C)=C1NC(N(C)C)=CO1, 25.7, 25.0
- CC(C)c1nc(N)co1: CC(C)C1=NC(=N)CO1, 1.9, 2.0
- CC(C)c1nc(N)co1: CC(C)=C1N=C(N)CO1, 7.1, 6.8
- CC(C)c1nc(N)co1: CC(C)=C1NC(=N)CO1, 12.9, 11.8
- CC(C)c1nc(N)co1: CC(C)=C1NC(N)=CO1, 25.5, 24.9
- CCc1coc(C(C)C)n1: CCC1=COC(=C(C)C)N1, 24.8, 24.1
- CCc1coc(C)n1: C=C1NC(CC)=CO1, 25.7, 26.1
- CCc1coc(CC)n1: CC=C1NC(CC)=CO1, 25.4, 25.2
- CCc1coc(N)n1: CCc1coc(=N)[nH]1, 9.5, 9.0
- CCc1coc(O)n1: CCc1coc(=O)[nH]1, -9.6, -9.7
- CCc1coc(OC(C)=O)n1: C=C(O)Oc1nc(CC)co1, 20.4, 21.5
- CCc1coc(S)n1: CCc1coc(=S)[nH]1, -2.2, -1.7
- CCc1nc(-c2ccccc2)co1: CC=C1NC(c2ccccc2)=CO1, 25.0, 24.7